**Computed conformers of O=C(O)[C@H]1NC[C@H](C(F)F)c2[nH]c(S)nc21 (gas phase, atoms numbered as in the SMILES, hydrogens last, ±0.1 kcal/mol)**

conformer	shape	ΔE (kcal/mol)
1	O1-C2-O3-H17 -174°; O1-C2-C4-N5 33°; C6-C7-C8-F9 63°; N12-C13-S14-H25 98°; hydrogen bond O3-H···N15 1.85 Å	0.00
2	O1-C2-O3-H17 -175°; O1-C2-C4-N5 34°; C6-C7-C8-F9 64°; N12-C13-S14-H25 -176°; hydrogen bond O3-H···N15 1.84 Å	0.00
3	O1-C2-O3-H17 -164°; O1-C2-C4-N5 6°; C6-C7-C8-F9 -178°; N12-C13-S14-H25 101°; hydrogen bond O3-H···N15 1.93 Å	0.99
4	O1-C2-O3-H17 -3°; O1-C2-C4-N5 -32°; C6-C7-C8-F9 63°; N12-C13-S14-H25 -179°	1.78
5	O1-C2-O3-H17 -3°; O1-C2-C4-N5 -32°; C6-C7-C8-F9 -63°; N12-C13-S14-H25 -177°	2.45